## Tautomers (calculated, gas phase, 298.15 K, ±1.7 kJ/mol)

| tautomer A | tautomer B | ΔH (A to B) (kJ/mol) | ΔG (A to B) (kJ/mol) |
| --- | --- | --- | --- |
| CN(C)C(=O)C[N+](=O)[O-] | CN(C)C(=O)C=[N+]([O-])O | 42.7 | 43.6 |
| CN(C)C(=O)C[N+](=O)[O-] | CN(C)C(O)=C=[N+]([O-])O | 239.5 | 239.8 |
| CN(C)C(=O)C[N+](=O)[O-] | CN(C)C(O)=C[N+](=O)[O-] | 22.5 | 24.6 |
| CN(C)CC(=O)Br | CN(C)C=C(O)Br | 71.3 | 71.6 |